A distorted molecule: calculated positions (bohr) and forces (hartree/bohr, ±0.00018); atoms in the order of the SMILES, hydrogens last

C/N=C(/Cc1ccncc1)N(C)C:

Energy above the relaxed shape: 0.3407 hartree

atom	x (bohr)	y (bohr)	z (bohr)	Fx (hartree/bohr)	Fy (hartree/bohr)	Fz (hartree/bohr)
C1	4.415	0.671	4.211	0.1059	0.1629	0.2041
N2	3.530	-1.027	2.917	-0.1372	-0.1613	-0.2099
C3	2.322	-0.508	0.665	0.0843	0.0751	0.1050
C4	1.497	-2.377	-1.154	0.0366	0.0199	-0.0185
C5	-1.286	-2.231	-1.105	0.0031	-0.0178	-0.1347
C6	-2.918	-2.386	0.807	0.0238	-0.0060	0.0584
C7	-5.324	-2.783	0.443	-0.0901	0.0230	0.0674
N8	-6.342	-2.764	-1.872	-0.4351	-0.0704	0.6074
C9	-5.292	-2.621	-3.482	0.3913	0.0827	-0.6508
C10	-2.558	-2.266	-3.403	-0.0006	-0.0111	-0.0207
N11	2.424	2.324	0.200	-0.0736	-0.0096	-0.0609
C12	1.675	2.984	-2.571	0.0532	-0.0139	0.0265
C13	0.486	3.700	1.605	-0.0208	-0.0553	0.1011
H14	5.067	2.556	3.569	-0.0154	-0.0065	-0.0105
H15	6.134	-0.003	5.260	-0.0040	-0.0021	-0.0078
H16	3.304	1.085	6.185	0.0112	-0.0051	-0.0425
H17	2.291	-4.102	-0.427	-0.0043	-0.0138	-0.0001
H18	2.574	-1.944	-3.096	-0.0362	-0.0117	0.0382
H19	-2.186	-2.341	2.617	0.0093	0.0025	0.0403
H20	-6.696	-2.508	2.161	0.0264	-0.0171	-0.0370
H21	-6.318	-2.411	-5.605	0.0295	-0.0094	0.0403
H22	-1.805	-2.347	-5.273	0.0222	0.0050	-0.0049
H23	3.223	2.012	-3.490	0.0021	0.0116	-0.0200
H24	1.715	5.026	-2.786	0.0063	-0.0017	0.0003
H25	-0.035	2.283	-3.349	-0.0221	-0.0098	0.0059
H26	0.496	2.914	3.744	0.0125	0.0273	-0.0396
H27	0.506	5.681	1.678	0.0236	0.0282	-0.0048
H28	-1.556	3.377	1.493	-0.0018	-0.0155	-0.0322

Bond to hydrogen, length, relaxed length, force on H away from its neighbour:
C1–H14 2.095 2.066 -0.0074
C1–H15 2.124 2.055 -0.0064
C1–H16 2.303 2.063 -0.0428
C4–H17 2.033 2.057 0.0100
C4–H18 2.262 2.059 -0.0523
C6–H19 1.953 2.046 0.0409
C7–H20 2.216 2.044 -0.0472
C9–H21 2.367 2.045 -0.0498
C10–H22 2.018 2.044 0.0126
C12–H23 2.046 2.054 0.0051
C12–H24 2.054 2.059 -0.0016
C12–H25 2.005 2.071 0.0200
C13–H26 2.279 2.047 -0.0465
C13–H27 1.982 2.061 0.0282
C13–H28 2.070 2.073 0.0059